Vibrations (calculated, isolated molecules, harmonic)

**O=C(/C=C(\O)c1ccccc1)Cc1ccccc1, C16H14O2**

Vibrational wavenumbers, cm⁻¹: 5, 26, 34, 42, 88, 113, 131, 205, 219, 277, 312, 326, 404, 410, 410, 432, 462, 494, 540, 580, 625, 628, 652, 684, 699, 704, 714, 767, 780, 810, 847, 858, 861, 862, 929, 934, 947, 962, 964, 989, 995, 1007, 1011, 1017, 1019, 1049, 1050, 1097, 1101, 1108, 1160, 1174, 1176, 1200, 1204, 1226, 1230, 1309, 1317, 1322, 1334, 1355, 1363, 1400, 1457, 1468, 1488, 1492, 1533, 1534, 1625, 1632, 1644, 1652, 1656, 1681, 3046, 3112, 3128, 3170, 3172, 3184, 3187, 3192, 3196, 3201, 3208, 3210, 3220, 3243
Zero-point energy: 678 kJ/mol
Entropy at 298.15 K (vibrations below 60 cm^-1 counted as 60): 517.9 J/(mol K)
Rotational constants (GHz): 0.671, 0.237, 0.188

**O=C(/C=C(\O)c1ccco1)CB(O)O, C8H9BO5**

Vibrational wavenumbers, cm⁻¹: 26, 54, 66, 90, 117, 131, 191, 241, 282, 287, 352, 386, 438, 478, 507, 578, 603, 611, 634, 696, 735, 762, 765, 799, 822, 837, 850, 884, 898, 900, 938, 949, 973, 1030, 1035, 1099, 1110, 1119, 1124, 1164, 1196, 1259, 1273, 1332, 1377, 1391, 1423, 1450, 1461, 1481, 1518, 1594, 1628, 1695, 3029, 3126, 3161, 3244, 3266, 3279, 3293, 3699, 3851
Zero-point energy: 452 kJ/mol
Entropy at 298.15 K (vibrations below 60 cm^-1 counted as 60): 473.9 J/(mol K)
Rotational constants (GHz): 1.916, 0.278, 0.252

**O=C(/C=C(\O)c1ccco1)CCl, C8H7ClO3**

Vibrational wavenumbers, cm⁻¹: 18, 59, 82, 104, 128, 182, 239, 280, 339, 445, 488, 538, 560, 604, 632, 736, 766, 786, 814, 828, 850, 898, 900, 932, 938, 950, 962, 1031, 1103, 1122, 1191, 1203, 1217, 1265, 1290, 1329, 1391, 1429, 1455, 1480, 1517, 1593, 1641, 1693, 3097, 3148, 3159, 3265, 3267, 3280, 3294
Zero-point energy: 362 kJ/mol
Entropy at 298.15 K (vibrations below 60 cm^-1 counted as 60): 440.1 J/(mol K)
Rotational constants (GHz): 1.536, 0.423, 0.332

**O=C(/C=C(/O)c1ccco1)CF, C8H7FO3**

Vibrational wavenumbers, cm⁻¹: 29, 53, 87, 144, 182, 196, 198, 239, 374, 483, 501, 513, 569, 577, 587, 603, 689, 716, 765, 859, 864, 901, 922, 923, 965, 1024, 1038, 1095, 1110, 1124, 1187, 1213, 1249, 1270, 1297, 1319, 1390, 1415, 1449, 1484, 1534, 1614, 1640, 1724, 3072, 3131, 3218, 3267, 3292, 3310, 3790
Zero-point energy: 366 kJ/mol
Entropy at 298.15 K (vibrations below 60 cm^-1 counted as 60): 432.5 J/(mol K)
Rotational constants (GHz): 2.118, 0.517, 0.417

**O=C(/C=C(\O)c1ccco1)CF, C8H7FO3**

Vibrational wavenumbers, cm⁻¹: 52, 70, 96, 110, 131, 203, 238, 286, 349, 486, 526, 551, 565, 604, 634, 736, 765, 808, 817, 850, 898, 900, 930, 950, 951, 1029, 1031, 1101, 1103, 1121, 1192, 1226, 1265, 1268, 1331, 1390, 1400, 1432, 1479, 1486, 1518, 1594, 1654, 1698, 3072, 3130, 3168, 3263, 3266, 3279, 3293
Zero-point energy: 367 kJ/mol
Entropy at 298.15 K (vibrations below 60 cm^-1 counted as 60): 430.2 J/(mol K)
Rotational constants (GHz): 2.023, 0.498, 0.401

**O=C(/C=C(/O)c1ccco1)CO, C8H8O4**

Vibrational wavenumbers, cm⁻¹: 35, 63, 102, 128, 190, 197, 214, 288, 374, 381, 453, 496, 530, 565, 579, 602, 644, 712, 755, 765, 842, 864, 901, 922, 926, 954, 1019, 1039, 1076, 1112, 1149, 1174, 1210, 1248, 1256, 1279, 1309, 1324, 1416, 1436, 1465, 1497, 1535, 1617, 1657, 1728, 3008, 3040, 3180, 3267, 3293, 3311, 3698, 3790
Zero-point energy: 398 kJ/mol
Entropy at 298.15 K (vibrations below 60 cm^-1 counted as 60): 433.4 J/(mol K)
Rotational constants (GHz): 2.026, 0.520, 0.415